Deprotonation enthalpies (calculated, gas phase, 298.15 K, ±0.019 eV)

Oc1nnns1:

ion formed	atom	deprotonation enthalpy (eV)
[O-]c1nnns1	O	13.749

O=C(O)N1CC1F:

ion formed	atom	deprotonation enthalpy (eV)
O=C([O-])N1CC1F	O	14.477